Computed reaction thermochemistry (gas phase, 298.15 K, from a machine-learned potential, ±3 kJ/mol)

reaction	reaction enthalpy (kJ/mol)
O=CCC=Cc1ccc(F)cc1 + hydrogen ([H][H]) ⇌ O=CCCCc1ccc(F)cc1	-115.2
CC(C=O)C(F)(F)F + hydrogen peroxide (OO) ⇌ CC(C(=O)O)C(F)(F)F + water (O)	-363.3